Computed geometry (gas phase, Å, at the energy minimum)

**O=C(N[C@H]1CCC[C@H]2CNCC[C@H]21)c1ccns1, C13H19N3OS**

Rotational constants (GHz): 0.829, 0.185, 0.172

37
O=C(N[C@H]1CCC[C@H]2CNCC[C@H]21)c1ccns1
O -0.3269 2.9333 -0.5902
C 0.1551 2.1632 -1.4069
N -0.1302 0.8416 -1.4453
C -0.9720 0.2149 -0.4380
C -1.5420 -1.0847 -0.9881
C -2.4594 -1.7450 0.0353
C -1.7412 -1.9651 1.3624
C -1.1655 -0.6604 1.9097
C -0.4223 -0.8608 3.2336
N 0.8529 -1.5571 3.1193
C 1.7248 -0.9166 2.1426
C 1.0851 -0.7412 0.7663
C -0.2350 0.0191 0.8939
C 1.1033 2.6544 -2.4387
C 1.6724 2.0470 -3.5322
C 2.5226 2.9544 -4.2044
N 2.6129 4.1652 -3.6834
S 1.6632 4.2598 -2.3508
H 0.4015 0.2529 -2.0611
H -1.7947 0.9093 -0.2536
H -2.0847 -0.8738 -1.9108
H -0.7256 -1.7679 -1.2435
H -2.8346 -2.6905 -0.3575
H -3.3286 -1.1023 0.1998
H -2.4289 -2.3920 2.0957
H -0.9433 -2.6992 1.2188
H -2.0065 0.0170 2.0990
H -1.0518 -1.4051 3.9395
H -0.2161 0.1188 3.6731
H 0.6971 -2.5216 2.8550
H 1.9913 0.0673 2.5391
H 2.6462 -1.4938 2.0686
H 1.7685 -0.1947 0.1118
H 0.9304 -1.7271 0.3193
H 0.0014 1.0188 1.2723
H 1.4914 1.0331 -3.8547
H 3.0893 2.7287 -5.0961

**O=C(N[C@H]1CCC[C@@H]2CNCC[C@H]21)c1ccns1, C13H19N3OS**

Rotational constants (GHz): 0.647, 0.222, 0.199

37
O=C(N[C@H]1CCC[C@@H]2CNCC[C@H]21)c1ccns1
O -2.9978 0.9416 -1.1924
C -2.4821 0.4829 -0.1883
N -1.1465 0.3110 -0.0368
C -0.1988 0.6860 -1.0776
C 0.2343 2.1452 -0.9317
C 1.0794 2.3584 0.3203
C 2.2872 1.4265 0.3327
C 1.8748 -0.0351 0.1947
C 3.0856 -0.9671 0.1451
N 2.7621 -2.3737 -0.0484
C 1.9196 -2.5751 -1.2227
C 0.6576 -1.7163 -1.2254
C 1.0153 -0.2443 -1.0554
C -3.3113 0.0477 0.9706
C -4.6153 0.4021 1.1978
C -5.0858 -0.1935 2.3906
N -4.2325 -0.9589 3.0485
S -2.8082 -0.9906 2.2315
H -0.7964 0.0788 0.8763
H -0.7365 0.5619 -2.0176
H -0.6517 2.7806 -0.9228
H 0.8195 2.4154 -1.8150
H 1.4015 3.3984 0.3788
H 0.4685 2.1756 1.2095
H 2.9475 1.6806 -0.5036
H 2.8687 1.5645 1.2469
H 1.2869 -0.3181 1.0810
H 3.6757 -0.8646 1.0571
H 3.7269 -0.6579 -0.6872
H 2.2829 -2.7249 0.7720
H 1.6666 -3.6325 -1.2903
H 2.5239 -2.3326 -2.1015
H 0.0046 -2.0350 -0.4078
H 0.0989 -1.8617 -2.1538
H 1.6336 0.0523 -1.9132
H -5.1794 1.0446 0.5414
H -6.0794 -0.0719 2.7966

**O=C(N[C@H]1CCC[C@@H]2CNCC[C@@H]21)c1ccns1, C13H19N3OS**

Rotational constants (GHz): 0.853, 0.185, 0.173

37
O=C(N[C@H]1CCC[C@@H]2CNCC[C@@H]21)c1ccns1
O 1.8879 -0.6239 2.1297
C 1.1513 -1.4551 1.6201
N 0.4081 -1.2228 0.5135
C 0.5038 0.0270 -0.2244
C 1.6043 -0.0548 -1.2789
C 1.7139 1.2467 -2.0612
C 0.3757 1.5934 -2.7053
C -0.7698 1.6499 -1.6958
C -0.6959 2.8873 -0.8046
N -1.8514 2.9207 0.0844
C -1.8489 1.7803 0.9937
C -1.9739 0.4996 0.1832
C -0.8519 0.3671 -0.8503
C 1.0147 -2.8087 2.2159
C 0.1300 -3.8330 1.9763
C 0.4164 -4.9297 2.8207
N 1.4352 -4.7792 3.6482
S 2.0906 -3.2903 3.4443
H -0.0536 -2.0014 0.0758
H 0.7861 0.7781 0.5133
H 1.3678 -0.8759 -1.9648
H 2.5458 -0.3000 -0.7860
H 2.0308 2.0473 -1.3892
H 2.4859 1.1587 -2.8262
H 0.4414 2.5463 -3.2351
H 0.1421 0.8322 -3.4554
H -1.7133 1.7317 -2.2426
H 0.2522 2.9008 -0.2468
H -0.7152 3.7776 -1.4344
H -1.8470 3.7809 0.6150
H -0.9393 1.7428 1.6118
H -2.6976 1.8731 1.6703
H -2.9304 0.5222 -0.3424
H -1.9804 -0.3617 0.8527
H -1.0987 -0.4593 -1.5310
H -0.6843 -3.8078 1.2685
H -0.1326 -5.8600 2.8371

**CC(C)[C@@H]1C[C@@H]2CC[C@@H]2C1, C10H18**

Rotational constants (GHz): 2.900, 0.798, 0.690

28
CC(C)[C@@H]1C[C@@H]2CC[C@@H]2C1
C -1.5820 -2.0357 -1.4129
C -0.6546 -0.8363 -1.5745
C -1.0846 -0.0019 -2.7762
C -0.6062 0.0094 -0.3058
C 0.3454 1.2191 -0.3832
C 0.7090 1.5340 1.0729
C 2.1299 1.1707 1.5820
C 1.4945 0.3203 2.7079
C 0.1470 0.3870 1.9587
C -0.1278 -0.7278 0.9508
H -2.5922 -1.7021 -1.1652
H -1.6390 -2.6101 -2.3376
H -1.2463 -2.7048 -0.6222
H 0.3614 -1.2065 -1.7571
H -1.1329 -0.6133 -3.6776
H -2.0774 0.4209 -2.6066
H -0.3971 0.8216 -2.9643
H -1.6198 0.3839 -0.1106
H -0.1080 2.0650 -0.8983
H 1.2408 0.9399 -0.9469
H 0.4027 2.5305 1.3860
H 2.7679 1.9950 1.8935
H 2.6735 0.5666 0.8559
H 1.4624 0.8615 3.6520
H 1.9107 -0.6704 2.8856
H -0.7364 0.6057 2.5578
H 0.8013 -1.2599 0.7159
H -0.8423 -1.4624 1.3199

**C=C[C@H](O)/C=C\C(=O)S(C)(=O)=O, C7H10O4S**

Rotational constants (GHz): 1.977, 0.380, 0.363

22
C=C[C@H](O)/C=C\C(=O)S(C)(=O)=O
C 0.8242 0.5701 -3.6072
C 0.3821 0.5768 -2.3520
C 1.2142 1.0113 -1.1706
O 2.4369 1.6201 -1.5444
C 1.6015 -0.1938 -0.3672
C 0.8799 -0.8100 0.5803
C -0.4414 -0.3499 1.0057
O -1.1542 0.4665 0.4717
S -1.0191 -1.1533 2.5502
C -2.6505 -0.5129 2.7255
O -1.0885 -2.5617 2.2858
O -0.2005 -0.6601 3.6188
H 0.1850 0.2520 -4.4170
H 1.8321 0.8755 -3.8499
H -0.6231 0.2561 -2.1100
H 0.6150 1.6872 -0.5553
H 2.2300 2.3997 -2.0647
H 2.5792 -0.5881 -0.6183
H 1.2755 -1.6757 1.0921
H -3.0231 -0.9517 3.6484
H -2.6047 0.5685 2.8005
H -3.2505 -0.8266 1.8775

**NCc1cocn1, C4H6N2O**

Rotational constants (GHz): 7.237, 1.933, 1.651

13
NCc1cocn1
N 0.8250 -0.4201 2.0289
C -0.4208 -0.0884 1.3433
C -0.2873 0.0887 -0.1331
C -0.8711 -0.5717 -1.1564
O -0.4028 -0.0515 -2.3340
C 0.4571 0.9103 -1.9408
N 0.5762 1.0485 -0.6659
H 1.2040 -1.2772 1.6467
H 1.5080 0.3008 1.8323
H -0.8036 0.8351 1.7772
H -1.1547 -0.8668 1.5487
H -1.5840 -1.3705 -1.2292
H 0.9540 1.4628 -2.7177